**Torsional profiles, computed (isolated molecules, the rest relaxed at each angle, atoms numbered as in the SMILES, hydrogens last, machine-learned potential, ±0.4 kJ/mol)**

O=C(Cl)CF:

O1-C2-C4-F5 angle (degrees): relative energy (kJ/mol)
- -165: 5.8
- -150: 6.7
- -135: 8.3
- -120: 10.7
- -105: 13.6
- -90: 16.5
- -75: 17.9
- -60: 16.5
- -45: 11.8
- -30: 6.0
- -15: 1.6
- 0: 0.0
- 15: 1.6
- 30: 6.0
- 45: 11.8
- 60: 16.5
- 75: 17.9
- 90: 16.5
- 105: 13.6
- 120: 10.7
- 135: 8.3
- 150: 6.7
- 165: 5.8
- 180: 5.6

C[S@@](=O)/C=C/c1ccccc1:

C1-S2-C4-C5 angle (degrees): relative energy (kJ/mol)
- -165: 15.2
- -150: 8.5
- -135: 2.6
- -120: 0.0
- -105: 1.4
- -90: 6.3
- -75: 12.9
- -60: 19.3
- -45: 23.2
- -30: 23.3
- -15: 21.0
- 0: 18.6
- 15: 17.4
- 30: 17.5
- 45: 17.9
- 60: 16.8
- 75: 14.1
- 90: 10.5
- 105: 7.5
- 120: 6.3
- 135: 7.3
- 150: 10.2
- 165: 14.4
- 180: 17.4

O=C1C=CC(=O)C(C(=O)O)=C1:

C5-C7-C8-O9 angle (degrees): relative energy (kJ/mol)
- -165: 1.9
- -150: 7.6
- -135: 16.9
- -120: 28.2
- -105: 35.7
- -90: 38.1
- -75: 38.6
- -60: 38.7
- -45: 39.8
- -30: 43.2
- -15: 49.3
- 0: 55.0
- 15: 49.3
- 30: 43.2
- 45: 39.8
- 60: 38.7
- 75: 38.6
- 90: 38.1
- 105: 35.7
- 120: 28.2
- 135: 16.9
- 150: 7.6
- 165: 1.9
- 180: 0.0